Calculated bonds broken and formed (isolated molecules, 298.15 K, bond dissociation enthalpies in kJ/mol, ±2 kJ/mol):

Cc1csc(F)c1N + CCl (chloromethane) -> CF (fluoromethane) + Cc1csc(Cl)c1N: ΔH -11 kJ/mol
  broken: F-C in Cc1csc(F)c1N 520, C-Cl in CCl (chloromethane) 350
  formed: F-C in CF (fluoromethane) 461, C-Cl in Cc1csc(Cl)c1N 420

Cc1csnn1 + OO (hydrogen peroxide) -> Oc1csnn1 + CO (methanol): ΔH -203 kJ/mol
  broken: C-C in Cc1csnn1 457, O-O in OO (hydrogen peroxide) 210
  formed: C-O in Oc1csnn1 486, C-O in CO (methanol) 384

Cc1n[nH]c(C=NO)n1 + Br (hydrogen bromide) -> CBr (bromomethane) + ON=Cc1ncn[nH]1: ΔH 40 kJ/mol
  broken: C-C in Cc1n[nH]c(C=NO)n1 468, Br-H in Br (hydrogen bromide) 365
  formed: C-Br in CBr (bromomethane) 294, C-H in ON=Cc1ncn[nH]1 499

Cc1n[nH]cc1C#N + S (hydrogen sulfide) -> CS (methanethiol) + N#Cc1cn[nH]c1: ΔH 42 kJ/mol
  broken: C-C in Cc1n[nH]cc1C#N 471, S-H in S (hydrogen sulfide) 380
  formed: C-S in CS (methanethiol) 311, C-H in N#Cc1cn[nH]c1 498